Calculated isomers of C10H13NO (isolated molecules, 298.15 K, ±2 kJ/mol)

| isomer | enthalpy above the lowest of these (kJ/mol) |
| --- | --- |
| C=Cc1cccc([C@@H](C)CO)n1 | 0 |
| Nc1ccc(C/C=C/CO)cc1 | 14 |
| C=C[C@@H]1CCCc2conc2C1 | 128 |
| c1cc([C@@H]2CO2)[nH]c1C1CCC1 | 159 |
| C=CC/C=C/OCC(=C)CC#N | 189 |